**Calculated conformers (isolated molecules, atoms numbered as in the SMILES, hydrogens last, from a machine-learned potential, ±0.1 kcal/mol)**

CC[C@@H](C(=O)OC)c1nnc(C(=O)Oc2nnsn2)s1:

conformer,shape,energy above the lowest (kcal/mol)
1,C1-C2-C3-C4 176°; C2-C3-C4-O5 85°; C3-C4-O6-C7 176°; C2-C3-C8-N9 100°; N10-C11-C12-O13 179°,0.00
2,C1-C2-C3-C4 61°; C2-C3-C4-O5 71°; C3-C4-O6-C7 178°; C2-C3-C8-N9 99°; N10-C11-C12-O13 -179°,0.13
3,C1-C2-C3-C4 61°; C2-C3-C4-O5 73°; C3-C4-O6-C7 177°; C2-C3-C8-N9 95°; N10-C11-C12-O13 1°,0.96
4,C1-C2-C3-C4 175°; C2-C3-C4-O5 -8°; C3-C4-O6-C7 -180°; C2-C3-C8-N9 -58°; N10-C11-C12-O13 178°,1.67
5,C1-C2-C3-C4 171°; C2-C3-C4-O5 113°; C3-C4-O6-C7 178°; C2-C3-C8-N9 -23°; N10-C11-C12-O13 179°,2.33

CC[C@@H](C(C)(C)C)C(C)(C)c1nnc(OC)c(O)n1:

conformer,shape,energy above the lowest (kcal/mol)
1,C1-C2-C3-C4 125°; C2-C3-C4-C5 177°; C2-C3-C8-C9 -73°; C3-C8-C11-N12 132°; N13-C14-O15-C16 0°,0.00
2,C1-C2-C3-C4 124°; C2-C3-C4-C5 53°; C2-C3-C8-C9 -73°; C3-C8-C11-N12 132°; N13-C14-O15-C16 0°,0.06
3,C1-C2-C3-C4 127°; C2-C3-C4-C5 175°; C2-C3-C8-C9 -74°; C3-C8-C11-N12 -48°; N13-C14-O15-C16 1°,0.60
4,C1-C2-C3-C4 62°; C2-C3-C4-C5 -83°; C2-C3-C8-C9 -70°; C3-C8-C11-N12 134°; N13-C14-O15-C16 0°,2.42